Weakest bonds of unstable molecules, computed (gas phase, 298.15 K, ±2 kJ/mol):

molecule: weakest bond; bond dissociation enthalpy (kJ/mol)
- CC(=O)OCCO[N+](=O)[O-]: N-O; 174
- 2-nitrooxypyridine (O=[N+]([O-])Oc1ccccn1): N-O; 89